Reaction enthalpies from bond strengths (computed, gas phase, 298.15 K, bond dissociation enthalpies in kJ/mol, ±3 kJ/mol):

CSc1cccc2cc(C(C)C)[nH]c12 + hydrogen chloride (Cl) → chloromethane (CCl) + CCc1cc2cccc(SC)c2[nH]1: ΔH 36.5 kJ/mol
  broken: C-C in CSc1cccc2cc(C(C)C)[nH]c12 310.5, Cl-H in hydrogen chloride (Cl) 431.1
  formed: C-Cl in chloromethane (CCl) 349.7, C-H in CCc1cc2cccc(SC)c2[nH]1 355.4